Calculated bonds broken and formed (isolated molecules, 298.15 K, bond dissociation enthalpies in kJ/mol, from a machine-learned potential, ±2 kJ/mol)

CC(O)(O)C(F)(F)F + hydrogen bromide (Br) → bromomethane (CBr) + OC(O)C(F)(F)F; broken C-C in CC(O)(O)C(F)(F)F 379.9, Br-H in hydrogen bromide (Br) 364.7; formed C-Br in bromomethane (CBr) 293.5, C-H in OC(O)C(F)(F)F 403.7; ΔH 744.6 - 697.2 = 47.4 kJ/mol

ClCCCC1CC1 + water (O) → hydroxycyclopropane (OC1CC1) + CCCCl; broken C-C in ClCCCC1CC1 414.4, O-H in water (O) 496.4; formed C-O in hydroxycyclopropane (OC1CC1) 429.6, C-H in CCCCl 426.2; ΔH 910.8 - 855.8 = 55.0 kJ/mol